**Bond lengths and angles (computed, gas phase, atoms numbered as in the SMILES, hydrogens last)**

C=C[C@@H](N/C=C\C(=O)O)c1cccs1

bond,length (Å)
C1=C2,1.330
C2-C3,1.510
C3-N4,1.452
N4-C5,1.346
C5=C6,1.361
C6-C7,1.439
C7=O8,1.224
C7-O9,1.352
C3-C10,1.505
C10:C11,1.368
C11:C12,1.423
C12:C13,1.365
C13:S14,1.711
S14:C10,1.721

angle,value (degrees)
C1-C2-C3,124.7
C2-C3-N4,113.4
C2-C3-C10,110.8
N4-C3-C10,111.6
C3-N4-C5,123.3
N4-C5-C6,125.5
C5-C6-C7,121.0
C6-C7-O8,125.9
C6-C7-O9,113.4
O8-C7-O9,120.6
C3-C10-C11,128.6
C3-C10-S14,120.4
C11-C10-S14,111.0
C10-C11-C12,112.9

O=[N+]([O-])c1cccc(CNO)c1

bond,length (Å)
O1=N2,1.222
N2-O3,1.222
N2-C4,1.471
C4:C5,1.387
C5:C6,1.387
C6:C7,1.392
C7:C8,1.392
C8-C9,1.506
C9-N10,1.455
N10-O11,1.436
C8:C12,1.393
C12:C4,1.384

angle,value (degrees)
O1-N2-O3,124.7
O1-N2-C4,117.5
O3-N2-C4,117.7
N2-C4-C5,118.5
N2-C4-C12,118.6
C5-C4-C12,122.8
C4-C5-C6,117.9
C5-C6-C7,120.2
C6-C7-C8,121.0
C7-C8-C9,120.8
C7-C8-C12,119.2
C9-C8-C12,120.0
C8-C9-N10,111.4
C9-N10-O11,107.0

FC(F)(F)[C@@H]1CN(Cl)CCO1

bond,length (Å)
F1-C2,1.334
C2-F3,1.340
C2-F4,1.330
C2-C5,1.514
C5-C6,1.523
C6-N7,1.468
N7-Cl8,1.756
N7-C9,1.471
C9-C10,1.515
C10-O11,1.422
O11-C5,1.408

angle,value (degrees)
F1-C2-F3,107.5
F1-C2-F4,107.8
F1-C2-C5,112.2
F3-C2-F4,107.8
F3-C2-C5,109.6
F4-C2-C5,111.7
C2-C5-C6,111.5
C2-C5-O11,106.8
C6-C5-O11,110.8
C5-C6-N7,112.5
C6-N7-Cl8,108.7
C6-N7-C9,110.1
Cl8-N7-C9,108.9
N7-C9-C10,113.3